Bond lengths and angles (calculated, isolated molecules, atoms numbered as in the SMILES, hydrogens last)

C/C=C\[C@@H]1C[C@H]1c1cccs1

| bond | length (Å) |
| --- | --- |
| C1-C2 | 1.496 |
| C2=C3 | 1.337 |
| C3-C4 | 1.472 |
| C4-C5 | 1.508 |
| C5-C6 | 1.498 |
| C6-C7 | 1.476 |
| C7:C8 | 1.368 |
| C8:C9 | 1.423 |
| C9:C10 | 1.364 |
| C10:S11 | 1.713 |
| C6-C4 | 1.520 |
| S11:C7 | 1.724 |
| C1-H12 | 1.091 |
| C1-H13 | 1.091 |
| C1-H14 | 1.087 |
| C2-H15 | 1.084 |
| C3-H16 | 1.086 |
| C4-H17 | 1.080 |
| C5-H18 | 1.080 |
| C5-H19 | 1.079 |
| C6-H20 | 1.083 |
| C8-H21 | 1.080 |
| C9-H22 | 1.079 |
| C10-H23 | 1.077 |

| angle | value (degrees) |
| --- | --- |
| C1-C2-C3 | 126.8 |
| C2-C3-C4 | 127.0 |
| C3-C4-C5 | 119.1 |
| C3-C4-C6 | 118.4 |
| C5-C4-C6 | 59.3 |
| C4-C5-C6 | 60.7 |
| C5-C6-C7 | 120.0 |
| C5-C6-C4 | 60.0 |
| C7-C6-C4 | 119.6 |
| C6-C7-C8 | 129.0 |
| C6-C7-S11 | 120.4 |
| C8-C7-S11 | 110.5 |
| C7-C8-C9 | 113.2 |
| C8-C9-C10 | 112.4 |

COC(=O)CC(=O)N(C)CC(=O)O

| bond | length (Å) |
| --- | --- |
| C1-O2 | 1.434 |
| O2-C3 | 1.331 |
| C3=O4 | 1.208 |
| C3-C5 | 1.510 |
| C5-C6 | 1.526 |
| C6=O7 | 1.216 |
| C6-N8 | 1.368 |
| N8-C9 | 1.453 |
| N8-C10 | 1.436 |
| C10-C11 | 1.517 |
| C11=O12 | 1.201 |
| C11-O13 | 1.342 |
| C1-H14 | 1.087 |
| C1-H15 | 1.083 |
| C1-H16 | 1.086 |
| C5-H17 | 1.087 |
| C5-H18 | 1.086 |
| C9-H19 | 1.089 |
| C9-H20 | 1.091 |
| C9-H21 | 1.084 |
| C10-H22 | 1.088 |
| C10-H23 | 1.090 |
| O13-H24 | 0.965 |

| angle | value (degrees) |
| --- | --- |
| C1-O2-C3 | 114.7 |
| O2-C3-O4 | 124.3 |
| O2-C3-C5 | 111.0 |
| O4-C3-C5 | 124.7 |
| C3-C5-C6 | 112.4 |
| C5-C6-O7 | 120.3 |
| C5-C6-N8 | 117.3 |
| O7-C6-N8 | 122.3 |
| C6-N8-C9 | 118.1 |
| C6-N8-C10 | 124.2 |
| C9-N8-C10 | 115.9 |
| N8-C10-C11 | 113.0 |
| C10-C11-O12 | 125.4 |
| C10-C11-O13 | 110.6 |

Cn1cc(C(=O)[C@@]23CC[C@@H](C(F)(F)F)[C@@H]2C[C@@H]3CCO)cn1

| bond | length (Å) |
| --- | --- |
| C1-N2 | 1.445 |
| N2:C3 | 1.339 |
| C3:C4 | 1.387 |
| C4-C5 | 1.470 |
| C5=O6 | 1.219 |
| C5-C7 | 1.511 |
| C7-C8 | 1.538 |
| C8-C9 | 1.535 |
| C9-C10 | 1.536 |
| C10-C11 | 1.508 |
| C11-F12 | 1.338 |
| C11-F13 | 1.341 |
| C11-F14 | 1.343 |
| C10-C15 | 1.525 |
| C15-C16 | 1.545 |
| C16-C17 | 1.547 |
| C17-C18 | 1.515 |
| C18-C19 | 1.515 |
| C19-O20 | 1.422 |
| C4:C21 | 1.413 |
| C21:N22 | 1.327 |
| N22:N2 | 1.350 |
| C15-C7 | 1.555 |
| C17-C7 | 1.571 |
| C1-H23 | 1.087 |
| C1-H24 | 1.086 |
| C1-H25 | 1.086 |
| C3-H26 | 1.076 |
| C8-H27 | 1.090 |
| C8-H28 | 1.089 |
| C9-H29 | 1.089 |
| C9-H30 | 1.091 |
| C10-H31 | 1.091 |
| C15-H32 | 1.086 |
| C16-H33 | 1.087 |
| C16-H34 | 1.092 |
| C17-H35 | 1.090 |
| C18-H36 | 1.094 |
| C18-H37 | 1.092 |
| C19-H38 | 1.095 |
| C19-H39 | 1.093 |
| O20-H40 | 0.958 |
| C21-H41 | 1.075 |

| angle | value (degrees) |
| --- | --- |
| C1-N2-C3 | 128.0 |
| C1-N2-N22 | 119.3 |
| C3-N2-N22 | 112.7 |
| N2-C3-C4 | 107.1 |
| C3-C4-C5 | 123.9 |
| C3-C4-C21 | 103.8 |
| C5-C4-C21 | 132.3 |
| C4-C5-O6 | 120.0 |
| C4-C5-C7 | 118.6 |
| O6-C5-C7 | 121.3 |
| C5-C7-C8 | 114.1 |
| C5-C7-C15 | 115.3 |
| C5-C7-C17 | 112.5 |
| C8-C7-C15 | 106.1 |